# Reaction energies (calculated, isolated molecules, 298.15 K, machine-learned potential, ±4 kJ/mol)

| reaction | reaction enthalpy (kJ/mol) |
| --- | --- |
| CS(=O)(=O)c1ccc(OC(F)(F)F)[nH]1 + O[N+](=O)[O-] (nitric acid) → CS(=O)(=O)c1[nH]c(OC(F)(F)F)cc1[N+](=O)[O-] + O (water) | -105.2 |
| CS(=O)(=O)c1ccc(OC(F)(F)F)[nH]1 + ClCl (chlorine) → CS(=O)(=O)c1cc(Cl)c(OC(F)(F)F)[nH]1 + Cl (hydrogen chloride) | -103.7 |